Bond strengths, computed (gas phase, 298.15 K, ±0.5 kcal/mol)

CC#CC(O)CC(=O)CS(C)=O

bond: radicals formed | bond dissociation enthalpy (kcal/mol)
C-C: [CH3] + [C]#CC(O)CC(=O)CS(C)=O | 125.7
C-C: [C]#CC + CS(=O)CC(=O)C[CH]O | 115.7
C-O: CC#C[CH]CC(=O)CS(C)=O + [OH] | 84.7
C-C: CC#C[CH]O + [CH2]C(=O)CS(C)=O | 71.2
C-C: [CH2]C(O)C#CC + CS(=O)C[C]=O | 89.5
C-C: CC#CC(O)C[C]=O + [CH2]S(C)=O | 85.5
C-S: [CH2]C(=O)CC(O)C#CC + C[S]=O | 49.1
C-S: CC#CC(O)CC(=O)C[S]=O + [CH3] | 57.0
C-H: [CH2]C#CC(O)CC(=O)CS(C)=O + [H] | 91.2
C-H: CC#C[C](O)CC(=O)CS(C)=O + [H] | 81.5
O-H: CC#CC([O])CC(=O)CS(C)=O + [H] | 109.9
C-H: CC#CC(O)[CH]C(=O)CS(C)=O + [H] | 93.6
C-H: CC#CC(O)CC(=O)[CH]S(C)=O + [H] | 96.1
C-H: [CH2]S(=O)CC(=O)CC(O)C#CC + [H] | 101.6

CP(C)n1nnc(C(Cl)C#Cc2ncc(F)nc2C(F)(F)F)n1

C-P: [CH3] + C[P]n1nnc(C(Cl)C#Cc2ncc(F)nc2C(F)(F)F)n1 | 74.9
N-P: C[P]C + Fc1cnc(C#CC(Cl)C2=N[N]N=N2)c(C(F)(F)F)n1 | 94.4
C-C: CP(C)n1n[c]nn1 + Fc1cnc(C#C[CH]Cl)c(C(F)(F)F)n1 | 94.8
C-Cl: CP(C)n1nnc([CH]C#Cc2ncc(F)nc2C(F)(F)F)n1 + [Cl] | 58.4
C-C: CP(C)n1nnc([CH]Cl)n1 + [C]#Cc1ncc(F)nc1C(F)(F)F | 112.4
C-C: [C]#CC(Cl)c1nnn(P(C)C)n1 + Fc1cn[c]c(C(F)(F)F)n1 | 136.7
C-F: CP(C)n1nnc(C(Cl)C#Cc2nc[c]nc2C(F)(F)F)n1 + [F] | 125.2
C-C: CP(C)n1nnc(C(Cl)C#Cc2[c]nc(F)cn2)n1 + F[C](F)F | 102.8
C-F: CP(C)n1nnc(C(Cl)C#Cc2ncc(F)nc2[C](F)F)n1 + [F] | 115.6
C-H: [CH2]P(C)n1nnc(C(Cl)C#Cc2ncc(F)nc2C(F)(F)F)n1 + [H] | 100.5
C-H: CP(C)n1nnc([C](Cl)C#Cc2ncc(F)nc2C(F)(F)F)n1 + [H] | 78.3
C-H: CP(C)n1nnc(C(Cl)C#Cc2n[c]c(F)nc2C(F)(F)F)n1 + [H] | 109.0

C#CN1CC(C(=O)O)CC1=O

C-N: [C]#C + O=C1CC(C(=O)O)C[N]1 | 122.9
C-C: C#CN1C[CH]CC1=O + O=[C]O | 89.0
C-O: C#CN1CC([C]=O)CC1=O + [OH] | 110.1
C-H: [C]#CN1CC(C(=O)O)CC1=O + [H] | 123.7
C-H: C#CN1[CH]C(C(=O)O)CC1=O + [H] | 94.3
C-H: C#CN1C[C](C(=O)O)CC1=O + [H] | 90.3
O-H: C#CN1CC(C([O])=O)CC1=O + [H] | 110.9
C-H: C#CN1CC(C(=O)O)[CH]C1=O + [H] | 95.3

N#CC1CCN(C(=O)O)CC1

C-C: [C]#N + O=C(O)N1CC[CH]CC1 | 119.5
C-N: N#CC1CC[N]CC1 + O=[C]O | 97.4
C-O: N#CC1CCN([C]=O)CC1 + [OH] | 108.0
C-H: N#C[C]1CCN(C(=O)O)CC1 + [H] | 90.8
C-H: N#CC1[CH]CN(C(=O)O)CC1 + [H] | 102.1
C-H: N#CC1C[CH]N(C(=O)O)CC1 + [H] | 94.1
O-H: N#CC1CCN(C([O])=O)CC1 + [H] | 108.4

NC1CC(C2CC2)CO1

C-N: [NH2] + [CH]1CC(C2CC2)CO1 | 87.7
C-C: NC1C[CH]CO1 + [CH]1CC1 | 96.7
N-H: [NH]C1CC(C2CC2)CO1 + [H] | 102.3
C-H: N[C]1CC(C2CC2)CO1 + [H] | 93.7
C-H: NC1[CH]C(C2CC2)CO1 + [H] | 98.9
C-H: NC1C[C](C2CC2)CO1 + [H] | 94.8
C-H: NC1CC([C]2CC2)CO1 + [H] | 106.4
C-H: NC1CC(C2[CH]C2)CO1 + [H] | 109.0
C-H: NC1CC(C2CC2)[CH]O1 + [H] | 93.8

NC(=O)c1cscc1C(N)=O

C-N: [NH2] + NC(=O)c1cscc1[C]=O | 99.4
C-C: N[C]=O + NC(=O)c1[c]csc1 | 103.9
N-H: [NH]C(=O)c1cscc1C(N)=O + [H] | 114.6
C-H: NC(=O)c1[c]scc1C(N)=O + [H] | 116.3